Geometry, calculated (gas phase, Å, at the energy minimum)

44
C16H21N5OS
H -3.6879 0.6544 1.8884
S 5.0158 -4.9371 -3.3859
C 3.7388 -3.2856 -0.1258
H -0.1381 1.3872 -1.4790
C 0.7436 -0.3973 -0.5792
H -3.4607 3.3098 0.7439
H 2.8615 -5.9869 -3.9119
C 0.4588 -1.7302 -0.3019
H -2.1987 2.3713 -1.0189
C -3.0126 2.3403 1.0252
H -0.4738 2.9683 0.6831
O -3.7011 0.9910 -0.7586
C -4.7340 1.1292 0.2317
C 2.1028 -0.0748 -0.6983
H 1.8912 -4.8861 -1.6853
H -1.3267 4.3887 1.3318
H 2.2290 1.6336 -1.9858
H -3.0233 4.0540 3.0826
H 4.6785 -2.8044 0.1278
C 3.3809 -5.3639 -3.2027
N 3.0516 -0.9998 -0.5389
N -2.0042 2.5017 2.0430
H -0.5705 -2.0612 -0.2297
C -2.5805 3.0626 3.2604
H 3.6416 1.3608 -0.9540
N 1.3973 -2.6603 -0.1326
H 2.1399 2.0250 -0.2739
C -0.9467 3.3834 1.5693
H -3.3537 2.4085 3.6492
C 2.6607 -2.2460 -0.2618
N -4.1043 1.4833 1.4741
C 3.9213 -4.0458 -1.4107
H -1.7920 3.1643 4.0033
C -0.3130 0.6060 -0.7454
C 2.8993 -4.7960 -2.0571
H -5.2776 0.1916 0.3067
H -5.4096 1.9291 -0.0767
H -0.1901 3.4787 2.3454
H -1.6423 -0.1223 0.7123
C 2.5579 1.3212 -0.9937
C -1.4540 0.6252 -0.0504
C -2.5243 1.6442 -0.2725
H 3.4528 -3.9803 0.6637
N 5.0964 -4.0353 -2.0113

Structure: Cc1nc(Cc2ccsn2)ncc1/C=C/[C@H]1OCN[C@H]1N(C)C